## Bond strengths of Cc1ccc(C(C)C)o1, computed (isolated molecules, 298.15 K, from a machine-learned potential, ±0.5 kcal/mol)

bond	radicals formed	bond dissociation enthalpy (kcal/mol)
C-C	C[CH]c1ccc(C)o1 + methyl radical, [CH3]	73.7
C-H	C[C](C)c1ccc(C)o1 + hydrogen atom, [H]	82.6
C-H	[CH2]c1ccc(C(C)C)o1 + hydrogen atom, [H]	86.3
C-H	[CH2]C(C)c1ccc(C)o1 + hydrogen atom, [H]	102.7
C-C	Cc1cc[c]o1 + isopropyl radical, C[CH]C	110.4
C-C	methyl radical, [CH3] + CC(C)c1cc[c]o1	112.6
C-H	Cc1c[c]c(C(C)C)o1 + hydrogen atom, [H]	119.5
C-H	Cc1[c]cc(C(C)C)o1 + hydrogen atom, [H]	119.6